Reaction thermochemistry, computed (gas phase, 298.15 K, machine-learned potential, ±3 kJ/mol)

| reaction | type | reaction enthalpy (kJ/mol) | Gibbs energy of reaction (kJ/mol) | log10 K |
| --- | --- | --- | --- | --- |
| C=CCOCC=CBr + 1,3-butadiene, C=CC=C ⇌ BrC=CCOCC1CC=CCC1 | Diels-Alder reaction with 1,3-butadiene | -170 | -110 | 19.2 |
| C=CCOCC=CBr + 1,3-butadiene, C=CC=C ⇌ C=CCOCC1CC=CCC1Br | Diels-Alder reaction with 1,3-butadiene | -186 | -124 | 21.6 |
| C=CCOCC=CC(=C)C + hydrogen chloride, Cl ⇌ C=C(C)C=CCOCCCCl | addition of hydrogen chloride to the C=C bond | -68 | -23 | 4.0 |
| C=CCOCC=CC(=C)C + chlorine, ClCl ⇌ C=CCOC(Cl)C=CC(=C)C + hydrogen chloride, Cl | chlorination of a saturated carbon | -141 | -138 | 24.2 |
| C=CCOCC=CC(C)(C)C + 1,3-butadiene, C=CC=C ⇌ C=CCOCC1CC=CCC1C(C)(C)C | Diels-Alder reaction with 1,3-butadiene | -141 | -73 | 12.8 |
| C=CCOCC=CC(C)(C)C + hydrogen bromide, Br ⇌ CC(Br)COCC=CC(C)(C)C | addition of hydrogen bromide to the C=C bond | -84 | -39 | 6.8 |
| C=CCOCC=CC(C)=O + methanol, CO ⇌ C=CCOCC=CC(C)(O)OC | addition of methanol to the carbonyl group | -25 | 32 | -5.7 |
| C=CCOCC=CC(C)=O + water, O ⇌ C=CCOCCC(O)C(C)=O | addition of water to the C=C bond | -49 | 1 | -0.1 |
| C=CCOCC=CC(F)F + 1,3-butadiene, C=CC=C ⇌ FC(F)C=CCOCC1CC=CCC1 | Diels-Alder reaction with 1,3-butadiene | -172 | -109 | 19.0 |
| C=CCOCC=CC(F)F + bromine, BrBr ⇌ C=CCOCC(Br)C(Br)C(F)F | addition of bromine to the C=C bond | -116 | -65 | 11.4 |
| C=CCOCC=CC(N)=O + chlorine, ClCl ⇌ C=CCOC(Cl)C=CC(N)=O + hydrogen chloride, Cl | chlorination of a saturated carbon | -138 | -133 | 23.3 |
| C=CCOCC=CC(N)=O + chlorine, ClCl ⇌ C=CC(Cl)OCC=CC(N)=O + hydrogen chloride, Cl | chlorination of a saturated carbon | -139 | -133 | 23.3 |
| C=CCOCC=CC1CC1 + chlorine, ClCl ⇌ C=CC(Cl)OCC=CC1CC1 + hydrogen chloride, Cl | chlorination of a saturated carbon | -149 | -143 | 25.0 |
| C=CCOCC=CC1CC1 + methane, C ⇌ ethylene, C=C + CCOCC=CC1CC1 | exchange of groups with methane | 15 | 11 | -1.8 |
| C=CCOCC=CC1CCC1 + chlorine, ClCl ⇌ C=CCOCC=CC1CCC1Cl + hydrogen chloride, Cl | chlorination of a saturated carbon | -135 | -133 | 23.3 |
| C=CCOCC=CC1CCC1 + hydrogen, [H][H] ⇌ C=CCOCC=CCCCC | opening of the four-membered ring with hydrogen | -138 | -106 | 18.5 |